Calculated reaction enthalpies from bond strengths (gas phase, 298.15 K, bond dissociation enthalpies in kJ/mol, machine-learned potential, ±2 kJ/mol)

CC(=O)NC(C)CCC#N + hydrogen peroxide, OO -> CC(O)CCC#N + CC(=O)NO: ΔH -82 kJ/mol
  broken: C-N in CC(=O)NC(C)CCC#N 407, O-O in hydrogen peroxide, OO 210
  formed: C-O in CC(O)CCC#N 405, N-O in CC(=O)NO 294